Conformers of C#CC[C@H](CC#N)OC(C)=O (calculated, isolated molecules, atoms numbered as in the SMILES, hydrogens last, from a machine-learned potential, ±0.4 kJ/mol)

conformer: shape, ΔE (kJ/mol)
1: C2-C3-C4-C5 -62°; C3-C4-C5-C6 -60°; C3-C4-O8-C9 -161°; C4-O8-C9-C10 -180°, 0.0
2: C2-C3-C4-C5 -61°; C3-C4-C5-C6 -58°; C3-C4-O8-C9 -81°; C4-O8-C9-C10 180°, 2.4
3: C2-C3-C4-C5 57°; C3-C4-C5-C6 62°; C3-C4-O8-C9 -78°; C4-O8-C9-C10 179°, 3.0
4: C2-C3-C4-C5 56°; C3-C4-C5-C6 177°; C3-C4-O8-C9 -80°; C4-O8-C9-C10 -178°, 3.6
5: C2-C3-C4-C5 56°; C3-C4-C5-C6 61°; C3-C4-O8-C9 -158°; C4-O8-C9-C10 179°, 3.7